Bond dissociation enthalpy by substituent (calculated, isolated molecules, 298.15 K, machine-learned potential, ±0.5 kcal/mol):

substituent      molecule          product                   bond dissociation enthalpy (kcal/mol)
acetamido        COCC(N)CNC(C)=O   [CH2]OC + CC(=O)NC[CH]N   80.2
bromo            COCC(N)CBr        [CH2]OC + N[CH]CBr        75.0
methoxycarbonyl  COCC(N)CC(=O)OC   [CH2]OC + COC(=O)C[CH]N   80.8
tert-butyl       COCC(N)CC(C)(C)C  [CH2]OC + CC(C)(C)C[CH]N  78.9
carboxy          COCC(N)CC(=O)O    [CH2]OC + N[CH]CC(=O)O    81.3